**Isomers of C7H13ClO (computed, gas phase, 298.15 K, machine-learned potential, ±0.8 kJ/mol)**

isomer,enthalpy above the lowest of these (kJ/mol)
OC[C@H]1CC[C@H](CCl)C1,1
OC[C@H]1CC[C@@H](CCl)C1,0